## Computed enthalpies of isomers (isolated molecules, 298.15 K)

### C4H8ClNO (±0.7 kJ/mol)

isomer,relative enthalpy (kJ/mol)
N/C=C\OCCCl,0
N/C=C/OCCCl,15

### C3H7F3OSi (±1.5 kJ/mol)

isomer,relative enthalpy (kJ/mol)
FC(F)(F)OCC[SiH3],24
OCC[SiH2]C(F)(F)F,40
FCCO[SiH2]C(F)F,9
C[SiH2]COC(F)(F)F,0